## Geometry and vibrations (computed, isolated molecules, Å, at the energy minimum)

### OC(O)/C=C\c1ccc(F)cc1, C9H9FO2

Harmonic vibrations (cm^-1): 41, 87, 92, 147, 187, 286, 317, 327, 360, 394, 416, 428, 480, 497, 563, 598, 638, 689, 722, 751, 784, 836, 850, 869, 965, 991, 998, 1000, 1035, 1063, 1091, 1119, 1183, 1189, 1231, 1269, 1279, 1290, 1323, 1339, 1399, 1435, 1445, 1485, 1553, 1634, 1656, 1701, 3073, 3150, 3176, 3184, 3206, 3217, 3219, 3812, 3834
Zero-point energy: 430.1 kJ/mol
Entropy at 298.15 K (vibrations below 60 cm^-1 counted as 60): 428.8 J/(mol K)
Rotational constants (GHz): 2.216, 0.446, 0.397

21
C9H9FO2
O -0.9124 3.4061 0.9804
C 0.5927 -1.9147 0.9108
H 1.9746 0.2540 1.6173
C -0.6270 -1.6876 -1.5749
H -1.6911 3.7561 0.5410
C 1.1257 0.4909 0.9859
H 0.0775 -4.0103 0.7925
H -1.0889 -1.6291 -2.5490
F -1.0992 -3.9857 -1.5032
C 0.5291 -0.6603 0.2935
O -0.1648 2.7004 -1.0999
C -0.5661 -2.9015 -0.9170
H 0.6043 3.2767 -1.0686
C 0.0401 -3.0412 0.3183
H 1.0752 -2.0055 1.8747
C 0.7257 1.7681 0.9601
H -0.0863 0.3784 -1.4876
H 1.2671 2.5020 1.5448
C -0.0747 -0.5671 -0.9655
C -0.4596 2.3114 0.2259
H -1.2419 1.5590 0.1204

### OC(O)/C=C/c1ccco1, C7H8O3

Harmonic vibrations (cm^-1): 51, 87, 110, 134, 234, 307, 331, 365, 406, 498, 550, 605, 623, 689, 749, 788, 816, 862, 881, 899, 931, 955, 999, 1032, 1061, 1103, 1144, 1188, 1207, 1243, 1283, 1297, 1315, 1325, 1422, 1428, 1467, 1533, 1611, 1718, 3048, 3191, 3205, 3259, 3270, 3293, 3805, 3845
Zero-point energy: 371.8 kJ/mol
Entropy at 298.15 K (vibrations below 60 cm^-1 counted as 60): 401.1 J/(mol K)
Rotational constants (GHz): 4.301, 0.590, 0.534

18
C7H8O3
C 0.1012 0.4623 -0.2464
H -0.0449 1.4342 -0.6963
C 1.4404 -0.2529 -2.2331
O 1.0074 -1.2291 -3.1523
C -1.0260 -0.8638 2.8448
H 2.5222 -0.3955 -2.1851
C 0.8250 -0.4622 -0.8867
H -2.2021 0.6745 3.8294
C -1.6120 0.3494 2.9918
H 1.5327 1.1385 -3.5474
C -1.2811 1.0883 1.8147
O -0.3555 -0.9368 1.6653
H -0.9907 -1.7443 3.4586
H 0.0456 -1.2257 -3.1352
O 1.1345 1.0414 -2.6798
H -1.5659 2.0955 1.5670
H 0.9867 -1.4389 -0.4502
C -0.5176 0.2652 1.0412

### OC(O)/C=C\c1ccco1, C7H8O3

Harmonic vibrations (cm^-1): 51, 99, 120, 179, 241, 310, 338, 362, 409, 524, 575, 609, 638, 679, 728, 754, 782, 845, 893, 902, 940, 987, 993, 1040, 1072, 1096, 1114, 1172, 1196, 1228, 1273, 1282, 1288, 1390, 1416, 1442, 1484, 1533, 1616, 1692, 3053, 3177, 3197, 3262, 3280, 3292, 3813, 3838
Zero-point energy: 372.1 kJ/mol
Entropy at 298.15 K (vibrations below 60 cm^-1 counted as 60): 395.6 J/(mol K)
Rotational constants (GHz): 3.363, 0.742, 0.648

18
C7H8O3
C -0.3651 -0.6787 -1.2271
C -1.1528 1.5499 -0.3664
H 2.2414 -1.2372 2.6506
H -0.3966 -1.4187 -2.0163
C 1.0157 -0.3962 0.9619
H 1.0172 0.6684 1.1072
C 1.6709 -1.3884 1.7519
C 1.4415 -2.5741 1.1354
H 0.2404 2.6181 -1.1779
H 1.7302 -3.5854 1.3530
H -1.6078 0.6261 -2.2999
H -2.3688 3.0082 -0.0611
H -1.2609 1.1331 0.6373
O -2.2773 2.3144 -0.7183
C -1.0522 0.4607 -1.3868
O 0.6938 -2.3977 0.0191
O 0.0032 2.3554 -0.2839
C 0.4272 -1.0579 -0.0787

### O[C@H](S)/C=C/C1CC1, C6H10OS

Harmonic vibrations (cm^-1): 44, 82, 121, 170, 259, 278, 290, 350, 388, 415, 505, 626, 701, 784, 818, 823, 856, 907, 942, 989, 1000, 1030, 1050, 1082, 1117, 1136, 1158, 1204, 1222, 1232, 1297, 1330, 1336, 1410, 1414, 1472, 1516, 1719, 2699, 3013, 3146, 3152, 3156, 3177, 3183, 3234, 3247, 3838
Zero-point energy: 388.3 kJ/mol
Entropy at 298.15 K (vibrations below 60 cm^-1 counted as 60): 396.8 J/(mol K)
Rotational constants (GHz): 3.450, 0.793, 0.709

18
C6H10OS
H 0.6416 3.0252 -0.2588
H 2.4879 2.5594 1.1423
C 0.6399 -0.2064 -0.3975
H -0.9706 1.1493 -0.4669
S -0.0687 2.7015 1.9332
H 0.4509 -1.8482 -1.7962
C 0.0644 0.9795 -0.1999
H -0.0411 1.4988 2.5200
H 1.6834 -0.3259 -0.1334
H -2.1141 -0.7229 -0.4823
H -0.7121 -2.1146 1.0373
H -0.6210 -3.4252 -0.2291
C -1.5423 -1.5210 -0.9302
C -0.7108 -2.3723 -0.0110
C 0.7608 2.1563 0.3968
H -2.0171 -2.0000 -1.7721
O 2.1180 1.8603 0.5987
C -0.0490 -1.3937 -0.9507